Computed enthalpies of homolysis (gas phase, 298.15 K, some bonds left out, ±2 kJ/mol)

Oc1ccc2cc(S)oc2c1:

bond	radicals formed	enthalpy of homolysis (kJ/mol)
C-O	[OH] + Sc1cc2cc[c]cc2o1	465
C-S	Oc1ccc2c[c]oc2c1 + [SH]	397
C-H	Oc1[c]cc2cc(S)oc2c1 + [H]	476
C-H	Oc1c[c]c2cc(S)oc2c1 + [H]	475
C-H	Oc1ccc2[c]c(S)oc2c1 + [H]	504
S-H	Oc1ccc2cc([S])oc2c1 + [H]	301
C-H	Oc1[c]c2oc(S)cc2cc1 + [H]	485

Oc1ccc2ccoc2c1:

bond	radicals formed	enthalpy of homolysis (kJ/mol)
C-O	[OH] + [c]1ccc2ccoc2c1	464
O-H	[O]c1ccc2ccoc2c1 + [H]	351
C-H	Oc1[c]cc2ccoc2c1 + [H]	476
C-H	Oc1c[c]c2ccoc2c1 + [H]	475
C-H	Oc1ccc2[c]coc2c1 + [H]	503
C-H	Oc1ccc2c[c]oc2c1 + [H]	501
C-H	Oc1[c]c2occc2cc1 + [H]	485

Sc1cc2ccc(-c3ccccc3)cc2o1:

bond	radicals formed	enthalpy of homolysis (kJ/mol)
C-S	[SH] + [c]1cc2ccc(-c3ccccc3)cc2o1	396
C-C	Sc1cc2cc[c]cc2o1 + [c]1ccccc1	495
S-H	[S]c1cc2ccc(-c3ccccc3)cc2o1 + [H]	304
C-H	Sc1[c]c2ccc(-c3ccccc3)cc2o1 + [H]	509
C-H	Sc1cc2[c]cc(-c3ccccc3)cc2o1 + [H]	475
C-H	Sc1cc2c[c]c(-c3ccccc3)cc2o1 + [H]	473
C-H	Sc1cc2ccc(-c3[c]cccc3)cc2o1 + [H]	470
C-H	Sc1cc2ccc(-c3c[c]ccc3)cc2o1 + [H]	471
C-H	Sc1cc2ccc(-c3cc[c]cc3)cc2o1 + [H]	473
C-H	Sc1cc2ccc(-c3ccccc3)[c]c2o1 + [H]	482

Sc1cc2ccc(Br)cc2o1:

bond	radicals formed	enthalpy of homolysis (kJ/mol)
C-S	[SH] + Brc1ccc2c[c]oc2c1	397
C-Br	Sc1cc2cc[c]cc2o1 + [Br]	343
S-H	[S]c1cc2ccc(Br)cc2o1 + [H]	308
C-H	Sc1cc2[c]cc(Br)cc2o1 + [H]	476
C-H	Sc1cc2c[c]c(Br)cc2o1 + [H]	479
C-H	Sc1cc2ccc(Br)[c]c2o1 + [H]	487

Sc1cc2ccc(C3CC3)cc2o1:

bond	radicals formed	enthalpy of homolysis (kJ/mol)
C-S	[SH] + [c]1cc2ccc(C3CC3)cc2o1	393
C-C	Sc1cc2cc[c]cc2o1 + [CH]1CC1	469
S-H	[S]c1cc2ccc(C3CC3)cc2o1 + [H]	299
C-H	Sc1[c]c2ccc(C3CC3)cc2o1 + [H]	504
C-H	Sc1cc2[c]cc(C3CC3)cc2o1 + [H]	474
C-H	Sc1cc2c[c]c(C3CC3)cc2o1 + [H]	468
C-H	Sc1cc2ccc([C]3CC3)cc2o1 + [H]	401
C-H	Sc1cc2ccc(C3[CH]C3)cc2o1 + [H]	452
C-H	Sc1cc2ccc(C3CC3)[c]c2o1 + [H]	482

Sc1cc2ccc(Cc3ccccc3)cc2o1:

bond	radicals formed	enthalpy of homolysis (kJ/mol)
C-S	[SH] + [c]1cc2ccc(Cc3ccccc3)cc2o1	395
C-C	Sc1cc2cc[c]cc2o1 + [CH2]c1ccccc1	380
C-C	[CH2]c1ccc2cc(S)oc2c1 + [c]1ccccc1	375
S-H	[S]c1cc2ccc(Cc3ccccc3)cc2o1 + [H]	304
C-H	Sc1[c]c2ccc(Cc3ccccc3)cc2o1 + [H]	504
C-H	Sc1cc2[c]cc(Cc3ccccc3)cc2o1 + [H]	475
C-H	Sc1cc2c[c]c(Cc3ccccc3)cc2o1 + [H]	474
C-H	Sc1cc2ccc([CH]c3ccccc3)cc2o1 + [H]	345
C-H	Sc1cc2ccc(Cc3[c]cccc3)cc2o1 + [H]	472
C-H	Sc1cc2ccc(Cc3c[c]ccc3)cc2o1 + [H]	470
C-H	Sc1cc2ccc(Cc3cc[c]cc3)cc2o1 + [H]	472
C-H	Sc1cc2ccc(Cc3ccccc3)[c]c2o1 + [H]	481